**Vibrations, computed (isolated molecules, harmonic)**

**N#CC/C=N/OC(=O)Cc1ccc(F)cc1, C11H9FN2O2**

Vibrational wavenumbers, cm⁻¹: 21, 32, 53, 82, 88, 96, 140, 170, 201, 272, 293, 333, 356, 372, 397, 423, 428, 457, 519, 526, 562, 643, 664, 711, 738, 807, 836, 844, 865, 869, 886, 893, 955, 970, 986, 996, 1022, 1035, 1063, 1114, 1150, 1180, 1223, 1243, 1266, 1271, 1314, 1325, 1348, 1353, 1374, 1452, 1467, 1476, 1553, 1645, 1658, 1700, 1835, 2310, 3057, 3087, 3096, 3147, 3151, 3180, 3198, 3216, 3216
Zero-point energy: 480 kJ/mol
Entropy at 298.15 K (vibrations below 60 cm^-1 counted as 60): 510.5 J/(mol K)
Rotational constants (GHz): 0.616, 0.409, 0.282

**N#CC/C=N\OC(=O)Cc1ccc(F)cc1, C11H9FN2O2**

Vibrational wavenumbers, cm⁻¹: 16, 28, 41, 49, 63, 102, 133, 177, 192, 290, 292, 350, 354, 374, 420, 426, 439, 483, 532, 569, 594, 644, 666, 683, 736, 796, 835, 851, 860, 870, 901, 934, 949, 958, 966, 983, 989, 1034, 1064, 1112, 1154, 1179, 1229, 1236, 1257, 1268, 1320, 1333, 1334, 1340, 1348, 1451, 1464, 1471, 1554, 1644, 1660, 1687, 1852, 2302, 3062, 3067, 3130, 3133, 3180, 3192, 3203, 3216, 3216
Zero-point energy: 480 kJ/mol
Entropy at 298.15 K (vibrations below 60 cm^-1 counted as 60): 512.7 J/(mol K)
Rotational constants (GHz): 0.703, 0.402, 0.302

**CCCC(=C=O)C(F)F, C6H8F2O**

Vibrational wavenumbers, cm⁻¹: 45, 58, 90, 103, 147, 188, 242, 275, 359, 477, 486, 553, 623, 693, 754, 808, 890, 934, 1065, 1070, 1102, 1129, 1132, 1243, 1270, 1314, 1336, 1349, 1364, 1406, 1421, 1476, 1501, 1506, 1509, 1519, 2190, 3026, 3038, 3041, 3060, 3084, 3107, 3115, 3124
Zero-point energy: 348 kJ/mol
Entropy at 298.15 K (vibrations below 60 cm^-1 counted as 60): 417.3 J/(mol K)
Rotational constants (GHz): 1.886, 1.036, 0.770

**c1cnc(Oc2cncnn2)cn1, C7H5N5O**

Vibrational wavenumbers, cm⁻¹: 19, 53, 84, 191, 221, 320, 398, 403, 430, 498, 520, 605, 629, 668, 694, 766, 777, 838, 874, 903, 928, 946, 987, 989, 1033, 1047, 1079, 1092, 1165, 1186, 1204, 1218, 1278, 1319, 1322, 1406, 1433, 1449, 1503, 1563, 1588, 1612, 1632, 3190, 3192, 3200, 3207, 3220
Zero-point energy: 328 kJ/mol
Entropy at 298.15 K (vibrations below 60 cm^-1 counted as 60): 409.9 J/(mol K)
Rotational constants (GHz): 2.578, 0.466, 0.441

**O=C(Cc1ccc([N+](=O)[O-])cc1)SC[C@@H]1CO1, C11H11NO4S**

Vibrational wavenumbers, cm⁻¹: 10, 18, 28, 53, 61, 67, 98, 138, 187, 222, 231, 270, 322, 353, 370, 384, 417, 431, 479, 511, 529, 576, 640, 654, 682, 727, 763, 776, 813, 823, 850, 862, 872, 876, 883, 947, 984, 990, 998, 1036, 1054, 1071, 1120, 1124, 1134, 1163, 1182, 1199, 1211, 1226, 1227, 1268, 1298, 1304, 1337, 1347, 1387, 1439, 1449, 1465, 1480, 1534, 1536, 1588, 1649, 1656, 1744, 3067, 3073, 3123, 3128, 3130, 3144, 3190, 3196, 3226, 3235, 3236
Zero-point energy: 550 kJ/mol
Entropy at 298.15 K (vibrations below 60 cm^-1 counted as 60): 542.8 J/(mol K)
Rotational constants (GHz): 0.713, 0.207, 0.187

**CSCc1c(C)cccc1F, C9H11FS**

Vibrational wavenumbers, cm⁻¹: 59, 78, 100, 152, 169, 192, 236, 247, 304, 336, 357, 480, 495, 540, 547, 562, 671, 709, 742, 775, 794, 839, 849, 900, 953, 979, 984, 1007, 1049, 1062, 1099, 1173, 1200, 1214, 1273, 1276, 1294, 1334, 1359, 1416, 1469, 1476, 1488, 1492, 1494, 1512, 1518, 1630, 1664, 3036, 3045, 3077, 3101, 3132, 3133, 3136, 3148, 3183, 3202, 3219
Zero-point energy: 466 kJ/mol
Entropy at 298.15 K (vibrations below 60 cm^-1 counted as 60): 436.2 J/(mol K)
Rotational constants (GHz): 1.334, 0.827, 0.592